Molecules relaxed and distorted, calculated positions (bohr). Atoms in the order of the SMILES, hydrogens last

CC(=O)C/C=C\[C@H](O)C=O

Relaxed:
20
positions
C 5.560 -1.240 1.668
C 2.939 -0.244 1.208
O 1.417 0.005 2.896
C 2.284 0.344 -1.533
C 0.238 2.270 -1.893
C -2.224 1.885 -1.518
C -3.412 -0.537 -0.649
O -5.352 -1.274 -2.301
C -4.471 -0.186 1.994
O -6.689 -0.547 2.417
H 5.743 -1.893 3.604
H 5.983 -2.767 0.353
H 6.925 0.263 1.310
H 4.000 0.911 -2.519
H 1.731 -1.474 -2.355
H 0.839 4.128 -2.503
H -3.547 3.409 -1.870
H -1.977 -2.024 -0.508
H -6.850 -1.434 -1.262
H -3.133 0.403 3.460

0.0384 hartree higher:
20
positions
C 5.583 -1.289 1.747
C 3.017 -0.187 1.251
O 1.445 -0.129 2.905
C 2.208 0.250 -1.578
C 0.315 2.211 -2.046
C -2.178 1.905 -1.504
C -3.484 -0.399 -0.734
O -5.428 -1.223 -2.358
C -4.626 -0.256 1.915
O -6.883 -0.577 2.383
H 5.757 -1.944 3.581
H 6.011 -2.806 0.332
H 6.871 0.307 1.262
H 4.109 0.725 -2.574
H 1.729 -1.551 -2.320
H 0.836 4.231 -2.414
H -3.499 3.313 -1.707
H -2.022 -2.173 -0.521
H -6.877 -1.350 -1.240
H -3.195 0.374 3.569

CC(=O)N/C(=C\B(O)O)C1CC1

0.0162 hartree higher:
24
positions
C 4.776 0.492 4.221
C 3.176 1.393 2.008
O 4.006 3.229 0.643
N 1.014 0.105 1.499
C -0.742 0.384 -0.448
C -2.842 -1.057 -0.319
B -3.564 -3.064 1.640
O -5.820 -4.452 1.518
O -1.963 -3.773 3.549
C -0.160 2.253 -2.323
C 1.239 1.449 -4.665
C -1.509 2.153 -4.871
H 6.547 0.066 3.536
H 4.804 2.018 5.586
H 3.879 -1.177 5.122
H 0.647 -1.250 2.799
H -4.232 -0.746 -1.841
H -6.805 -3.994 0.055
H -2.636 -5.102 4.619
H 0.224 4.134 -1.621
H 2.716 2.777 -5.331
H 1.693 -0.558 -4.836
H -2.776 0.625 -5.202
H -1.933 3.926 -5.768

Relaxed:
24
positions
C 4.735 0.493 4.208
C 3.224 1.438 1.974
O 3.933 3.225 0.726
N 1.040 0.094 1.554
C -0.772 0.394 -0.341
C -2.875 -1.067 -0.320
B -3.563 -3.132 1.613
O -5.759 -4.496 1.510
O -1.958 -3.705 3.577
C -0.224 2.288 -2.331
C 1.275 1.464 -4.606
C -1.470 2.158 -4.868
H 6.633 0.051 3.556
H 4.885 2.018 5.579
H 3.919 -1.161 5.113
H 0.641 -1.277 2.817
H -4.200 -0.682 -1.832
H -6.819 -4.034 0.121
H -2.635 -5.019 4.628
H 0.256 4.141 -1.634
H 2.698 2.747 -5.302
H 1.741 -0.518 -4.729
H -2.780 0.645 -5.252
H -1.926 3.933 -5.760